Calculated enthalpies of isomers (gas phase, 298.15 K):

C14H17NO (±0.3 kcal/mol):

| isomer | ΔH relative to the lowest isomer listed (kcal/mol) |
| --- | --- |
| CC(=O)Nc1cccc(/C=C\CC2CC2)c1 | 1.9 |
| CC(=O)Nc1cccc(/C=C/CC2CC2)c1 | 0.0 |

C6H10N2O2S (±0.5 kcal/mol):

| isomer | ΔH relative to the lowest isomer listed (kcal/mol) |
| --- | --- |
| CN(/C=C/S(C)(=O)=O)CC#N | 51.8 |
| C=C[C@@](N)(C#N)CS(C)(=O)=O | 48.2 |
| CC(=O)C[C@@](N)(C#N)[S@](C)=O | 41.9 |
| COC(=O)[C@@](N)(C#N)CSC | 26.2 |
| CC(=O)NCC(=S)NC(C)=O | 0.0 |

C7H14O3 (±0.5 kcal/mol):

| isomer | ΔH relative to the lowest isomer listed (kcal/mol) |
| --- | --- |
| COO[C@@H]1CCC[C@H]1OC | 93.6 |
| OCC[C@@H](CO)C[C@H]1CO1 | 50.4 |
| COC/C=C(\O)CCCO | 40.8 |
| COC(CCC(C)=O)OC | 31.8 |
| COCC(C)(C)C(=O)OC | 19.9 |
| COCCCCOC(C)=O | 19.6 |
| CC(C)[C@@H](O)CC(=O)CO | 16.0 |
| CCC[C@@H](O)CC(=O)OC | 7.3 |
| COC(=O)[C@@H](O)C(C)(C)C | 7.3 |
| CCC[C@@H](CO)OC(C)=O | 7.0 |
| CCCOC(=O)OCCC | 5.4 |
| CC(C)(C)[C@@H](CO)C(=O)O | 0.0 |

C16H15N5O3 (±0.3 kcal/mol):

| isomer | ΔH relative to the lowest isomer listed (kcal/mol) |
| --- | --- |
| C#Cc1nn(C(N)=O)nc1N[C@@]1(OC(=O)c2ccccc2)C[C@@H]1C | 0.0 |
| C#Cc1nn(C(N)=O)nc1N[C@@]1(OC(=O)c2ccccc2)C[C@H]1C | 0.0 |

C7H8F2O2 (±0.2 kcal/mol):

| isomer | ΔH relative to the lowest isomer listed (kcal/mol) |
| --- | --- |
| C=C(/C=C\C(F)F)C(=O)OC | 1.4 |
| C=C(/C=C/C(F)F)C(=O)OC | 0.0 |

C16H22O2 (±0.8 kcal/mol):

| isomer | ΔH relative to the lowest isomer listed (kcal/mol) |
| --- | --- |
| C=C[C@@H](O/C=C/C(C)(C)C)c1ccc(OC)cc1 | 30.9 |
| C=CO[C@@H](/C=C/c1ccc(OC)cc1)C(C)(C)C | 26.0 |
| COC1(CC(=O)c2ccccc2)CCCCCC1 | 0.0 |

C6H10ClN (±0.4 kcal/mol):

| isomer | ΔH relative to the lowest isomer listed (kcal/mol) |
| --- | --- |
| CN(C)C=C=CCCl | 46.7 |
| C#CCC[C@@H](Cl)CN | 36.4 |
| C=CCN(C)/C=C/Cl | 36.0 |
| C#CCCC[C@@H](N)Cl | 32.3 |
| ClC/N=C/C1CCC1 | 30.6 |
| ClCC/N=C/C1CC1 | 29.0 |
| N=C(CCl)CC1CC1 | 25.1 |
| C=C(/C=C/CCl)CN | 23.5 |
| NC/C=C/C=C/CCl | 23.4 |
| C=C(C)CC(=N)CCl | 15.3 |
| N[C@@H]1CCC=C[C@H]1Cl | 3.1 |
| N#CCCCCCCl | 0.0 |

C11H9NO4 (±0.7 kcal/mol):

| isomer | ΔH relative to the lowest isomer listed (kcal/mol) |
| --- | --- |
| COC(=O)C#CCc1ccc([N+](=O)[O-])cc1 | 10.5 |
| O=CC(C=O)/C=C/c1ccc([N+](=O)[O-])cc1 | 0.0 |